# Computed conformers of NS(=O)(=O)c1nnco1 (gas phase, atoms numbered as in the SMILES, hydrogens last, ±0.004 eV)

conformer	shape	energy above the lowest (eV)
1	H10-N1-S2-O3 -46°; N1-S2-C5-N6 -1°	0.000
2	H10-N1-S2-O3 -3°; N1-S2-C5-N6 -112°	0.104
3	H10-N1-S2-O3 -40°; N1-S2-C5-N6 95°	0.110

12
NS(=O)(=O)c1nnco1 conformer 1, 0.000 eV
N 1.43 -0.14 -1.75
S 0.49 0.94 -1.02
O -0.58 1.27 -1.90
O 1.32 1.91 -0.41
C -0.24 0.01 0.31
N -0.05 -1.23 0.58
N -0.85 -1.50 1.70
C -1.43 -0.39 1.98
O -1.10 0.63 1.14
H 0.93 -0.89 -2.20
H 2.22 -0.44 -1.20
H -2.13 -0.18 2.77

12
NS(=O)(=O)c1nnco1 conformer 2, 0.104 eV
N 1.56 0.18 1.31
S 0.84 1.12 0.21
O 1.77 1.47 -0.80
O 0.04 2.07 0.90
C -0.30 -0.01 -0.54
N -0.27 -0.47 -1.74
N -1.39 -1.31 -1.83
C -1.96 -1.26 -0.68
O -1.34 -0.45 0.20
H 2.51 -0.05 1.08
H 1.40 0.48 2.26
H -2.86 -1.77 -0.36

12
NS(=O)(=O)c1nnco1 conformer 3, 0.110 eV
N -2.06 0.48 0.50
S -0.60 1.03 0.91
O -0.34 0.56 2.23
O -0.52 2.38 0.52
C 0.54 0.16 -0.14
N 1.03 0.55 -1.26
N 1.82 -0.52 -1.72
C 1.71 -1.43 -0.82
O 0.91 -1.10 0.22
H -2.27 -0.46 0.78
H -2.39 0.76 -0.41
H 2.17 -2.40 -0.81